**Conformers, computed (gas phase, atoms numbered as in the SMILES, hydrogens last, ±0.4 kJ/mol)**

COC(=O)[C@]1(S(=O)(=O)N[C@H]2CC[C@@H]([Si](C)(C)C)C2)CCCN1

conformer	shape	energy above the lowest (kJ/mol)
1	C1-O2-C3-O4 5°; O2-C3-C5-S6 90°; C3-C5-S6-O7 180°; C5-S6-N9-C10 78°; S6-N9-C10-C11 121°; hydrogen bond N22-H···O4 2.24 Å	0.00
2	C1-O2-C3-O4 1°; O2-C3-C5-S6 -68°; C3-C5-S6-O7 -148°; C5-S6-N9-C10 -98°; S6-N9-C10-C11 107°	7.15
3	C1-O2-C3-O4 -1°; O2-C3-C5-S6 -63°; C3-C5-S6-O7 -36°; C5-S6-N9-C10 90°; S6-N9-C10-C11 102°	7.95
4	C1-O2-C3-O4 -3°; O2-C3-C5-S6 -71°; C3-C5-S6-O7 -168°; C5-S6-N9-C10 -108°; S6-N9-C10-C11 155°	10.23
5	C1-O2-C3-O4 -4°; O2-C3-C5-S6 -114°; C3-C5-S6-O7 -176°; C5-S6-N9-C10 -84°; S6-N9-C10-C11 136°	15.43

COC(=O)[C@]1(S(=O)(=O)N[C@@H]2CC[C@H]([Si](C)(C)C)C2)CCCN1

conformer	shape	energy above the lowest (kJ/mol)
1	C1-O2-C3-O4 5°; O2-C3-C5-S6 85°; C3-C5-S6-O7 -166°; C5-S6-N9-C10 -83°; S6-N9-C10-C11 -122°	0.00
2	C1-O2-C3-O4 6°; O2-C3-C5-S6 85°; C3-C5-S6-O7 -169°; C5-S6-N9-C10 -84°; S6-N9-C10-C11 -109°	1.89
3	C1-O2-C3-O4 5°; O2-C3-C5-S6 86°; C3-C5-S6-O7 -172°; C5-S6-N9-C10 96°; S6-N9-C10-C11 -153°	1.93
4	C1-O2-C3-O4 3°; O2-C3-C5-S6 63°; C3-C5-S6-O7 168°; C5-S6-N9-C10 96°; S6-N9-C10-C11 -159°; hydrogen bond N22-H···O4 2.12 Å	2.44
5	C1-O2-C3-O4 4°; O2-C3-C5-S6 62°; C3-C5-S6-O7 -80°; C5-S6-N9-C10 161°; S6-N9-C10-C11 -176°	4.18